Isomers, calculated (gas phase, 298.15 K):

C15H13N (±0.03 eV)

| isomer | ΔH relative to the lowest isomer listed (eV) |
| --- | --- |
| c1ccc(Cc2ccc3cc[nH]c3c2)cc1 | 0.308 |
| c1ccc(Cc2cc3ccccc3[nH]2)cc1 | 0.206 |
| c1ccc(Cc2cccc3cc[nH]c23)cc1 | 0.204 |
| Cc1cccc2cc(-c3ccccc3)[nH]c12 | 0.004 |
| Cc1cc2cccc(-c3ccccc3)c2[nH]1 | 0.000 |

C10H22BNO6Si (±0.013 eV)

| isomer | ΔH relative to the lowest isomer listed (eV) |
| --- | --- |
| COC(=O)OB(O)[C@@H]1C[C@@H]1[Si@](C)(CCCO)CNO | 0.203 |
| COC(=O)OB(O)[C@@H]1C[C@H]1[Si@](C)(CCCO)CNO | 0.081 |
| COC(=O)OB(O)[C@@H]1C[C@@H]1[Si@@](C)(CCCO)CNO | 0.059 |
| COC(=O)OB(O)[C@@H]1C[C@H]1[Si@@](C)(CCCO)CNO | 0.000 |